Snake of single atoms of H and Li, H5Li7, calculated

Start (Å):
H (0.03, -0.01, -0.07); Li (0.88, 1.51, -0.00); Li (2.31, 2.33, -0.06); H (3.46, 1.17, 0.03); H (4.38, -0.30, -0.10); Li (5.44, -1.60, -0.08); Li (6.96, -2.21, -0.06); Li (8.03, -1.07, -0.02); H (9.01, 0.40, 0.02); Li (9.93, 1.98, 0.07); Li (11.51, 2.06, 0.03); H (12.66, 0.75, -0.09)

Relaxed: H3Li7 and H2
Energy released: 15.4 eV, ±2%